Tautomeric equilibria, computed (isolated molecules, 298.15 K, machine-learned potential, ±2 kJ/mol):

{"tautomer_a": "CC(=O)OC(N)C(=O)OCC(F)(F)F", "tautomer_b": "CC(=O)OC(N)=C(O)OCC(F)(F)F", "delta_h_a_to_b_kj_per_mol": 107.6, "delta_g_a_to_b_kj_per_mol": 107.2}
{"tautomer_a": "CC(=O)OC(N)C(=O)OCC(F)(F)F", "tautomer_b": "C=C(O)OC(N)C(=O)OCC(F)(F)F", "delta_h_a_to_b_kj_per_mol": 110.4, "delta_g_a_to_b_kj_per_mol": 112.7}
{"tautomer_a": "CC(=O)OC(N)C(=O)OCC(F)(F)F", "tautomer_b": "C=C(O)OC(=N)C(O)OCC(F)(F)F", "delta_h_a_to_b_kj_per_mol": 167.7, "delta_g_a_to_b_kj_per_mol": 170.8}
{"tautomer_a": "CC(=O)OC(N)C(=O)OCC(F)(F)F", "tautomer_b": "CC(=O)OC(=N)C(O)OCC(F)(F)F", "delta_h_a_to_b_kj_per_mol": 70.5, "delta_g_a_to_b_kj_per_mol": 73.7}
{"tautomer_a": "CC(=O)OC(N)C(=O)OCC1CC1", "tautomer_b": "CC(=O)OC(N)=C(O)OCC1CC1", "delta_h_a_to_b_kj_per_mol": 117.6, "delta_g_a_to_b_kj_per_mol": 117.7}
{"tautomer_a": "CC(=O)OC(N)C(=O)OCC1CC1", "tautomer_b": "CC(=O)OC(=N)C(O)OCC1CC1", "delta_h_a_to_b_kj_per_mol": 78.7, "delta_g_a_to_b_kj_per_mol": 79.2}
{"tautomer_a": "CC(=O)OC(N)C(=O)OCC1CC1", "tautomer_b": "C=C(O)OC(N)=C(O)OCC1CC1", "delta_h_a_to_b_kj_per_mol": 214.9, "delta_g_a_to_b_kj_per_mol": 217.6}
{"tautomer_a": "CC(=O)OC(N)C(=O)OCC1CC1", "tautomer_b": "C=C(O)OC(N)C(=O)OCC1CC1", "delta_h_a_to_b_kj_per_mol": 109.6, "delta_g_a_to_b_kj_per_mol": 113.1}
{"tautomer_a": "CC(=O)OC(N)C(=O)OCCO", "tautomer_b": "C=C(O)OC(N)C(=O)OCCO", "delta_h_a_to_b_kj_per_mol": 111.8, "delta_g_a_to_b_kj_per_mol": 113.9}
{"tautomer_a": "CC(=O)OC(N)C(=O)OCCO", "tautomer_b": "C=C(O)OC(=N)C(O)OCCO", "delta_h_a_to_b_kj_per_mol": 166.1, "delta_g_a_to_b_kj_per_mol": 176.0}
{"tautomer_a": "CC(=O)OC(N)C(=O)OCCO", "tautomer_b": "CC(=O)OC(N)=C(O)OCCO", "delta_h_a_to_b_kj_per_mol": 109.8, "delta_g_a_to_b_kj_per_mol": 111.0}
{"tautomer_a": "CC(=O)OC(N)C(=O)OCCO", "tautomer_b": "CC(=O)OC(=N)C(O)OCCO", "delta_h_a_to_b_kj_per_mol": 71.4, "delta_g_a_to_b_kj_per_mol": 74.8}